Isomers of C5H4F3NO, calculated (isolated molecules, 298.15 K, from a machine-learned potential, ±0.5 kcal/mol):

isomer	enthalpy above the lowest of these (kcal/mol)
C#C[C@H]1N[C@@H]1OC(F)(F)F	54.8
C=C[C@H](N=C=O)C(F)(F)F	0.4
Nc1ccc(C(F)(F)F)o1	0.0
N#C/C=C/OCC(F)(F)F	14.1
FC(F)(F)On1cccc1	35.2